Reaction enthalpies from bond strengths, calculated (gas phase, 298.15 K, bond dissociation enthalpies in kJ/mol, ±1.9 kJ/mol):

CCSCC(C)C + N (ammonia) -> CN (methylamine) + CSCC(C)C; broken C-C in CCSCC(C)C 341.4, N-H in N (ammonia) 448.6; formed C-N in CN (methylamine) 352.4, C-H in CSCC(C)C 389.6; ΔH 790.0 - 742.0 = 48.0 kJ/mol

CC=CC(F)(F)F + Br (hydrogen bromide) -> CC(Br)=CC(F)(F)F + [H][H] (hydrogen); broken C-H in CC=CC(F)(F)F 458.3, Br-H in Br (hydrogen bromide) 364.7; formed C-Br in CC(Br)=CC(F)(F)F 321.8, H-H in [H][H] (hydrogen) 435.4; ΔH 823.0 - 757.2 = 65.8 kJ/mol